Conformers of CC(=O)OCCBr (calculated, gas phase, atoms numbered as in the SMILES, hydrogens last, machine-learned potential, ±0.004 eV):

conformer: shape, ΔE (eV)
- 1: C1-C2-O4-C5 -179°; C2-O4-C5-C6 -81°; O4-C5-C6-Br7 -175°, 0.000
- 2: C1-C2-O4-C5 179°; C2-O4-C5-C6 -77°; O4-C5-C6-Br7 -61°, 0.006
- 3: C1-C2-O4-C5 -180°; C2-O4-C5-C6 -180°; O4-C5-C6-Br7 -180°, 0.023
- 4: C1-C2-O4-C5 -179°; C2-O4-C5-C6 177°; O4-C5-C6-Br7 -67°, 0.025
- 5: C1-C2-O4-C5 0°; C2-O4-C5-C6 179°; O4-C5-C6-Br7 -180°, 0.320